## Conformers (computed, gas phase, atoms numbered as in the SMILES, hydrogens last, machine-learned potential, ±0.1 kcal/mol)

### COC(=O)c1nccc(C(C)C)n1

| conformer | shape | energy above the lowest (kcal/mol) |
| --- | --- | --- |
| 1 | C1-O2-C3-O4 0°; O2-C3-C5-N6 0°; C8-C9-C10-C11 119° | 0.00 |
| 2 | C1-O2-C3-O4 1°; O2-C3-C5-N6 -154°; C8-C9-C10-C11 120° | 0.11 |
| 3 | C1-O2-C3-O4 0°; O2-C3-C5-N6 179°; C8-C9-C10-C11 -119° | 0.19 |
| 4 | C1-O2-C3-O4 0°; O2-C3-C5-N6 0°; C8-C9-C10-C11 -62° | 1.03 |
| 5 | C1-O2-C3-O4 0°; O2-C3-C5-N6 180°; C8-C9-C10-C11 -62° | 1.16 |

### COC(=O)c1nccc(C2CCC2)n1

| conformer | shape | energy above the lowest (kcal/mol) |
| --- | --- | --- |
| 1 | C1-O2-C3-O4 0°; O2-C3-C5-N6 0°; C8-C9-C10-C11 -128° | 0.00 |
| 2 | C1-O2-C3-O4 0°; O2-C3-C5-N6 -180°; C8-C9-C10-C11 128° | 0.22 |
| 3 | C1-O2-C3-O4 0°; O2-C3-C5-N6 0°; C8-C9-C10-C11 -130° | 0.95 |
| 4 | C1-O2-C3-O4 0°; O2-C3-C5-N6 2°; C8-C9-C10-C11 143° | 1.26 |
| 5 | C1-O2-C3-O4 0°; O2-C3-C5-N6 -1°; C8-C9-C10-C11 52° | 1.45 |

### COC(=O)c1nccc(C=O)n1

| conformer | shape | energy above the lowest (kcal/mol) |
| --- | --- | --- |
| 1 | C1-O2-C3-O4 0°; O2-C3-C5-N6 0°; C8-C9-C10-O11 0° | 0.00 |
| 2 | C1-O2-C3-O4 0°; O2-C3-C5-N6 179°; C8-C9-C10-O11 0° | 0.12 |
| 3 | C1-O2-C3-O4 1°; O2-C3-C5-N6 -180°; C8-C9-C10-O11 180° | 4.61 |
| 4 | C1-O2-C3-O4 0°; O2-C3-C5-N6 0°; C8-C9-C10-O11 -180° | 5.05 |

### COC(=O)c1nccc(CC#N)n1

| conformer | shape | energy above the lowest (kcal/mol) |
| --- | --- | --- |
| 1 | C1-O2-C3-O4 1°; O2-C3-C5-N6 25°; C8-C9-C10-C11 0° | 0.00 |
| 2 | C1-O2-C3-O4 0°; O2-C3-C5-N6 -1°; C8-C9-C10-C11 -1° | 0.05 |
| 3 | C1-O2-C3-O4 -1°; O2-C3-C5-N6 169°; C8-C9-C10-C11 0° | 0.28 |